Computed positions (Å), relaxed molecules. Atoms in no particular order

| atom | x (Å) | y (Å) | z (Å) |
| --- | --- | --- | --- |
| H1 | -1.537 | -1.622 | -0.547 |
| H2 | 3.341 | -0.925 | 1.344 |
| C3 | 2.390 | -1.101 | 1.846 |
| N4 | -1.270 | 0.374 | -1.043 |
| C5 | 0.385 | -1.056 | 0.093 |
| H6 | -2.580 | 0.198 | 0.573 |
| H7 | -1.067 | 1.036 | 0.975 |
| C8 | 1.288 | -1.062 | 0.894 |
| H9 | -2.308 | 1.846 | -0.002 |
| C10 | -0.730 | -0.965 | -0.871 |
| H11 | -0.758 | 2.248 | -1.782 |
| H12 | 0.107 | 0.898 | -2.523 |
| H13 | -0.385 | -1.325 | -1.841 |
| H14 | 0.562 | 1.458 | -0.899 |
| H15 | 2.427 | -2.062 | 2.355 |
| C16 | -1.827 | 0.889 | 0.196 |
| F17 | 2.239 | -0.120 | 2.814 |
| C18 | -0.280 | 1.291 | -1.584 |

Bonds of each atom but hydrogen, with their lengths:
C3: H2 1.090, C8 1.457, H15 1.088, F17 1.386
N4: C10 1.454, C16 1.453, C18 1.454
C5: C8 1.207, C10 1.477
C8: C3 1.457, C5 1.207
C10: H1 1.090, N4 1.454, C5 1.477, H13 1.091
C16: N4 1.453, H6 1.089, H7 1.098, H9 1.089
F17: C3 1.386
C18: N4 1.454, H11 1.088, H12 1.089, H14 1.098

Triple bond: C5#C8

SMILES: CN(C)CC#CCF

Atoms in the order of the SMILES: C16, N4, C18, C10, C5, C8, C3, F17


| atom | x (Å) | y (Å) | z (Å) |
| --- | --- | --- | --- |
| H1 | -2.029 | -0.255 | 2.735 |
| C2 | -1.279 | -0.553 | 2.019 |
| C3 | 0.067 | -0.143 | 0.024 |
| C4 | 1.423 | 0.311 | -2.023 |
| Br5 | 2.316 | -1.433 | -1.821 |
| H6 | -0.035 | 1.609 | -1.162 |
| O7 | 1.728 | 1.006 | -2.937 |
| C8 | -0.935 | 0.240 | 0.997 |
| H9 | -1.410 | 1.205 | 0.873 |
| H10 | 0.543 | -1.108 | 0.148 |
| H11 | -0.812 | -1.519 | 2.154 |
| C12 | 0.422 | 0.639 | -1.007 |

Bonds of each atom but hydrogen, with their lengths:
C2: H1 1.079, C8 1.339, H11 1.081
C3: C8 1.448, H10 1.083, C12 1.342
C4: Br5 1.970, O7 1.188, C12 1.464
Br5: C4 1.970
O7: C4 1.188
C8: C2 1.339, C3 1.448, H9 1.083
C12: C3 1.342, C4 1.464, H6 1.083

Double bonds: C2=C8, C3=C12, C4=O7

C3=C12 E: C8 and C4 on opposite sides

SMILES: C=C/C=C/C(=O)Br

Atoms in the order of the SMILES: C2, C8, C3, C12, C4, O7, Br5